## Conformers, calculated (gas phase, atoms numbered as in the SMILES, hydrogens last, ±0.1 kcal/mol)

### OCCS[C@@]1(F)O[C@H](Br)S[C@@]2(OCBr)NCS[C@@H]21

| conformer | shape | relative energy (kcal/mol) |
| --- | --- | --- |
| 1 | H19-O1-C2-C3 -73°; O1-C2-C3-S4 70°; C2-C3-S4-C5 -109°; C3-S4-C5-F6 -172°; S10-C11-O12-C13 56°; S4 on C5 equatorial; F6 on C5 axial; Br9 on C8 axial; O12 on C11 axial; N15 on C11 equatorial; S17 on C18 equatorial | 0.00 |
| 2 | H19-O1-C2-C3 60°; O1-C2-C3-S4 -53°; C2-C3-S4-C5 -64°; C3-S4-C5-F6 -39°; S10-C11-O12-C13 62°; S4 on C5 equatorial; F6 on C5 axial; Br9 on C8 axial; O12 on C11 axial; N15 on C11 equatorial; S17 on C18 equatorial | 0.66 |
| 3 | H19-O1-C2-C3 -66°; O1-C2-C3-S4 58°; C2-C3-S4-C5 89°; C3-S4-C5-F6 -56°; S10-C11-O12-C13 63°; S4 on C5 equatorial; F6 on C5 axial; Br9 on C8 axial; O12 on C11 axial; N15 on C11 equatorial; S17 on C18 equatorial | 0.81 |
| 4 | H19-O1-C2-C3 171°; O1-C2-C3-S4 171°; C2-C3-S4-C5 76°; C3-S4-C5-F6 -65°; S10-C11-O12-C13 62°; S4 on C5 equatorial; F6 on C5 axial; Br9 on C8 axial; O12 on C11 axial; N15 on C11 equatorial; S17 on C18 equatorial | 2.45 |
| 5 | H19-O1-C2-C3 69°; O1-C2-C3-S4 178°; C2-C3-S4-C5 -178°; C3-S4-C5-F6 -56°; S10-C11-O12-C13 34° | 4.47 |

### C#CC[C@@H]([SiH3])N=O

| conformer | shape | relative energy (kcal/mol) |
| --- | --- | --- |
| 1 | C2-C3-C4-Si5 69°; C3-C4-N6-O7 -15° | 0.00 |
| 2 | C2-C3-C4-Si5 172°; C3-C4-N6-O7 -16° | 0.76 |
| 3 | C2-C3-C4-Si5 57°; C3-C4-N6-O7 144° | 1.08 |
| 4 | C2-C3-C4-Si5 173°; C3-C4-N6-O7 143° | 1.19 |
| 5 | C2-C3-C4-Si5 -48°; C3-C4-N6-O7 149° | 1.82 |

### CCNS(=O)(=O)c1cccc(C2CC2)c1

| conformer | shape | relative energy (kcal/mol) |
| --- | --- | --- |
| 1 | C1-C2-N3-S4 -171°; C2-N3-S4-O5 53°; N3-S4-C7-C8 -85°; C10-C11-C12-C13 146° | 0.00 |
| 2 | C1-C2-N3-S4 -171°; C2-N3-S4-O5 53°; N3-S4-C7-C8 93°; C10-C11-C12-C13 -33° | 0.30 |
| 3 | C1-C2-N3-S4 176°; C2-N3-S4-O5 31°; N3-S4-C7-C8 -74°; C10-C11-C12-C13 147° | 0.97 |
| 4 | C1-C2-N3-S4 -176°; C2-N3-S4-O5 -31°; N3-S4-C7-C8 -108°; C10-C11-C12-C13 -34° | 1.21 |
| 5 | C1-C2-N3-S4 -172°; C2-N3-S4-O5 53°; N3-S4-C7-C8 93°; C10-C11-C12-C13 65° | 1.22 |

### C=C(C)/C=C/OCC(=C)OC(F)(F)F

| conformer | shape | relative energy (kcal/mol) |
| --- | --- | --- |
| 1 | C1-C2-C4-C5 -180°; C4-C5-O6-C7 1°; C5-O6-C7-C8 -179°; O6-C7-C8-C9 114°; C7-C8-O10-C11 176° | 0.00 |
| 2 | C1-C2-C4-C5 180°; C4-C5-O6-C7 -7°; C5-O6-C7-C8 83°; O6-C7-C8-C9 1°; C7-C8-O10-C11 106° | 0.05 |
| 3 | C1-C2-C4-C5 180°; C4-C5-O6-C7 -173°; C5-O6-C7-C8 79°; O6-C7-C8-C9 3°; C7-C8-O10-C11 178° | 0.31 |
| 4 | C1-C2-C4-C5 -180°; C4-C5-O6-C7 1°; C5-O6-C7-C8 177°; O6-C7-C8-C9 -4°; C7-C8-O10-C11 58° | 0.66 |
| 5 | C1-C2-C4-C5 180°; C4-C5-O6-C7 -6°; C5-O6-C7-C8 81°; O6-C7-C8-C9 7°; C7-C8-O10-C11 -63° | 1.17 |

### C=C(C)/C=C\OCC(=C)OC(F)(F)F

| conformer | shape | relative energy (kcal/mol) |
| --- | --- | --- |
| 1 | C1-C2-C4-C5 179°; C4-C5-O6-C7 152°; C5-O6-C7-C8 -69°; O6-C7-C8-C9 120°; C7-C8-O10-C11 172° | 0.00 |
| 2 | C1-C2-C4-C5 -176°; C4-C5-O6-C7 -153°; C5-O6-C7-C8 71°; O6-C7-C8-C9 -119°; C7-C8-O10-C11 -175° | 0.01 |
| 3 | C1-C2-C4-C5 -179°; C4-C5-O6-C7 -170°; C5-O6-C7-C8 -176°; O6-C7-C8-C9 0°; C7-C8-O10-C11 -179° | 0.17 |
| 4 | C1-C2-C4-C5 177°; C4-C5-O6-C7 162°; C5-O6-C7-C8 -86°; O6-C7-C8-C9 -110°; C7-C8-O10-C11 -167° | 0.48 |
| 5 | C1-C2-C4-C5 -177°; C4-C5-O6-C7 -164°; C5-O6-C7-C8 178°; O6-C7-C8-C9 115°; C7-C8-O10-C11 172° | 0.88 |

### CN(C)[C@@H]1CC(=O)NC1=O

| conformer | shape | relative energy (kcal/mol) |
| --- | --- | --- |
| 1 | C1-N2-C4-C5 68° | 0.00 |
| 2 | C1-N2-C4-C5 -178° | 1.10 |
| 3 | C1-N2-C4-C5 -65° | 1.58 |